**Electron affinities of radicals, calculated (isolated molecules, 298.15 K, ±2 kJ/mol)**

radical: anion, electron affinity (kJ/mol)
- CC(=O)CC1NC(=O)[C]1[Si](C)(C)C: CC(=O)CC1NC(=O)[C-]1[Si](C)(C)C, 220.8
- [CH2]C(=O)CC1NC(=O)C1[Si](C)(C)C: [CH2-]C(=O)CC1NC(=O)C1[Si](C)(C)C, 227.8
- CC(=O)[CH]C1NC(=O)C1[Si](C)(C)C: CC(=O)[CH-]C1NC(=O)C1[Si](C)(C)C, 230.3
- CC(=O)CC1[N]C(=O)C1[Si](C)(C)C: CC(=O)CC1[N-]C(=O)C1[Si](C)(C)C, 303.5
- CSc1cc(C([NH])=O)on1: CSc1cc(C([NH-])=O)on1, 334.4